Proton affinities, calculated (isolated molecules, 298.15 K, machine-learned potential, ±0.02 eV)

CSC1C=C(F)C1:

ion formed: atom; proton affinity (eV)
C[SH+]C1C=C(F)C1: S; 8.649

CC(C)(C)c1nnsn1:

CC(C)(C)c1nsn[nH+]1: N; 8.920
CC(C)(C)c1n[nH+]sn1: N; 8.486
CC(C)(C)c1nns[nH+]1: N; 8.421